## Computed bond dissociation enthalpy by substituent (isolated molecules, 298.15 K, ±2 kJ/mol)

| substituent | molecule | product | bond dissociation enthalpy (kJ/mol) |
| --- | --- | --- | --- |
| isopropyl | CC(C)NC(=O)NC1CC1 | CC(C)N[C]=O + [NH]C1CC1 | 374.1 |
| H | NC(=O)NC1CC1 | N[C]=O + [NH]C1CC1 | 375.3 |
| dimethylamino | CN(C)NC(=O)NC1CC1 | CN(C)N[C]=O + [NH]C1CC1 | 378.1 |
| silyl | O=C(N[SiH3])NC1CC1 | O=[C]N[SiH3] + [NH]C1CC1 | 383.3 |
| methylsulfonyl | CS(=O)(=O)NC(=O)NC1CC1 | CS(=O)(=O)N[C]=O + [NH]C1CC1 | 395.3 |

| substituent | molecule | product | bond dissociation enthalpy (kJ/mol) |
| --- | --- | --- | --- |
| H | CCC(C)C(=O)OO | CC[CH]C(=O)OO + [CH3] | 351.2 |
| methyl | CCCC(C)C(=O)OO | CCC[CH]C(=O)OO + [CH3] | 351.7 |
| fluoro | CC(CCF)C(=O)OO | [CH3] + O=C([CH]CCF)OO | 352.1 |
| chloro | CC(CCCl)C(=O)OO | [CH3] + O=C([CH]CCCl)OO | 353.1 |
| dimethylamino | CC(CCN(C)C)C(=O)OO | [CH3] + CN(C)CC[CH]C(=O)OO | 354.2 |

| substituent | molecule | product | bond dissociation enthalpy (kJ/mol) |
| --- | --- | --- | --- |
| acetamido | C#CCC#CCNC(C)=O | [C]#CCC#C + [CH2]NC(C)=O | 488.6 |
| carboxy | C#CCC#CCC(=O)O | [C]#CCC#C + [CH2]C(=O)O | 497.3 |
| methoxy | C#CCC#CCOC | [C]#CCC#C + [CH2]OC | 500.5 |
| bromo | C#CCC#CCBr | [C]#CCC#C + [CH2]Br | 511.4 |
| aminomethyl | C#CCC#CCCN | [C]#CCC#C + [CH2]CN | 528.9 |